Bonds broken and formed (computed, gas phase, 298.15 K, bond dissociation enthalpies in kcal/mol, ±0.5 kcal/mol)

CS(=O)(=O)CC=NCCc1ccccc1 + CCl → C + CS(=O)(=O)C(Cl)C=NCCc1ccccc1; broken H-C in CS(=O)(=O)CC=NCCc1ccccc1 93.4, C-Cl in CCl 83.6; formed H-C in C 104.7, C-Cl in CS(=O)(=O)C(Cl)C=NCCc1ccccc1 69.6; ΔH 177.0 - 174.3 = 2.7 kcal/mol

CS(=O)(=O)CC=NCCl + N → CS(N)(=O)=O + CC=NCCl; broken S-C in CS(=O)(=O)CC=NCCl 58.0, N-H in N 107.2; formed S-N in CS(N)(=O)=O 78.4, C-H in CC=NCCl 88.5; ΔH 165.2 - 166.9 = -1.7 kcal/mol

CS(=O)(=O)CN=CCBr + O → CS(=O)(=O)CN=C(O)CBr + [H][H]; broken C-H in CS(=O)(=O)CN=CCBr 101.1, O-H in O 118.6; formed C-O in CS(=O)(=O)CN=C(O)CBr 111.7, H-H in [H][H] 104.1; ΔH 219.7 - 215.8 = 3.9 kcal/mol

CS(=O)(=O)CN=CCC(N)=O + CCl → CNC(=O)CC=NCS(C)(=O)=O + Cl; broken N-H in CS(=O)(=O)CN=CCC(N)=O 116.0, C-Cl in CCl 83.6; formed N-C in CNC(=O)CC=NCS(C)(=O)=O 97.0, H-Cl in Cl 103.0; ΔH 199.6 - 200.0 = -0.4 kcal/mol

CS(=O)(=O)CN=CCCN + N → CS(=O)(=O)CN=CCN + CN; broken C-C in CS(=O)(=O)CN=CCCN 73.7, N-H in N 107.2; formed C-N in CS(=O)(=O)CN=CCN 74.8, C-H in CN 92.7; ΔH 180.9 - 167.5 = 13.4 kcal/mol